Reaction energies, computed (gas phase, 298.15 K, machine-learned potential, ±0.7 kcal/mol)

| reaction | ΔH (kcal/mol) | Gibbs energy of reaction (kcal/mol) |
| --- | --- | --- |
| CC(C)c1cocc1N + O[N+](=O)[O-] -> CC(C)c1c(N)coc1[N+](=O)[O-] + O | -26.0 | -24.6 |
| CC(C)c1cocc1N + C -> CC + CCc1cocc1N | 3.9 | 2.7 |
| CC(C)c1cocc1N + ClCl -> CC(C)c1coc(Cl)c1N + Cl | -28.2 | -27.8 |
| CC(C)c1cocc1N + ClCl -> CC(C)c1c(N)coc1Cl + Cl | -27.3 | -26.8 |
| CC(C)c1cocc1N + ClCl -> CC(CCl)c1cocc1N + Cl | -29.7 | -29.0 |
| CC(C)c1cocc1N + ClCl -> CC(C)(Cl)c1cocc1N + Cl | -33.9 | -32.4 |
| CC(C)c1cocc1N + O[N+](=O)[O-] -> CC(C)c1coc([N+](=O)[O-])c1N + O | -33.4 | -31.5 |
| Cc1nsnc1C#N + ClCl -> N#Cc1nsnc1CCl + Cl | -23.5 | -22.5 |
| Cc1nsnc1C#N + C -> C#N + Cc1nsnc1C | 2.8 | 2.7 |
| Cc1nsnc1C#N + O -> Cc1nsnc1C(N)=O | -23.7 | -12.0 |
| c1nc2c([nH]1)CCNC2 + ClCl -> Clc1nc2c([nH]1)CCNC2 + Cl | -27.8 | -27.4 |
| c1nc2c([nH]1)CCNC2 + ClCl -> ClC1Cc2[nH]cnc2CN1 + Cl | -31.5 | -30.9 |
| c1nc2c([nH]1)CCNC2 + O[N+](=O)[O-] -> O=[N+]([O-])c1nc2c([nH]1)CCNC2 + O | -28.0 | -26.5 |
| c1nc2c([nH]1)CCNC2 + ClCl -> ClC1CNCc2nc[nH]c21 + Cl | -31.8 | -31.3 |
| CC(C)c1ccc2cccc(C(C)(C)C)c2c1 + ClCl -> CC(C)c1cc(Cl)c2cccc(C(C)(C)C)c2c1 + Cl | -29.3 | -28.6 |
| CC(C)c1ccc2cccc(C(C)(C)C)c2c1 + ClCl -> CC(C)c1ccc2cccc(C(C)(C)CCl)c2c1 + Cl | -28.6 | -27.8 |
| CC(C)c1ccc2cccc(C(C)(C)C)c2c1 + ClCl -> CC(C)c1cc2c(C(C)(C)C)cccc2cc1Cl + Cl | -29.6 | -28.6 |
| CC(C)c1ccc2cccc(C(C)(C)C)c2c1 + C -> CC(C)C + Cc1cccc2ccc(C(C)C)cc12 | -2.3 | -4.8 |
| CC(C)c1ccc2cccc(C(C)(C)C)c2c1 + O[N+](=O)[O-] -> CC(C)c1cc2c(C(C)(C)C)cccc2cc1[N+](=O)[O-] + O | -27.8 | -26.0 |
| CC(C)c1ccc2cccc(C(C)(C)C)c2c1 + C -> CC + CC(C)c1ccc2cccc(C(C)C)c2c1 | -0.2 | -1.7 |
| CC(C)c1ccc2cccc(C(C)(C)C)c2c1 + O[N+](=O)[O-] -> CC(C)c1cc([N+](=O)[O-])c2cccc(C(C)(C)C)c2c1 + O | -27.0 | -25.5 |
| CC(C)c1ccc2cccc(C(C)(C)C)c2c1 + ClCl -> CC(CCl)c1ccc2cccc(C(C)(C)C)c2c1 + Cl | -28.8 | -28.2 |
| CS(=O)(=O)CSCC(F)(F)F + C -> CCSCS(C)(=O)=O + FC(F)F | 6.6 | 4.5 |
| CS(=O)(=O)CSCC(F)(F)F + ClCl -> CS(=O)(=O)CSC(Cl)C(F)(F)F + Cl | -22.5 | -21.8 |
| CS(=O)(=O)CSCC(F)(F)F + ClCl -> O=S(=O)(CCl)CSCC(F)(F)F + Cl | -23.0 | -22.1 |
| CS(=O)(=O)CSCC(F)(F)F + OO -> CS(=O)(=O)CS(=O)CC(F)(F)F + O | -45.9 | -44.2 |
| CS(=O)(=O)CSCC(F)(F)F + C -> CC(F)(F)F + CSCS(C)(=O)=O | -1.0 | -3.1 |
| Cc1ccc2cc(C#N)oc2c1 + ClCl -> Cc1cc(Cl)c2cc(C#N)oc2c1 + Cl | -29.0 | -28.6 |
| Cc1ccc2cc(C#N)oc2c1 + C -> C#N + Cc1ccc2cc(C)oc2c1 | 3.1 | 2.5 |
| Cc1ccc2cc(C#N)oc2c1 + O -> Cc1ccc2cc(C(N)=O)oc2c1 | -22.3 | -11.4 |
| Cc1ccc2cc(C#N)oc2c1 + ClCl -> N#Cc1cc2ccc(CCl)cc2o1 + Cl | -26.6 | -25.6 |
| Cc1ccc2cc(C#N)oc2c1 + O[N+](=O)[O-] -> Cc1ccc2c([N+](=O)[O-])c(C#N)oc2c1 + O | -22.8 | -21.5 |
| Cc1ccc2cc(C#N)oc2c1 + ClCl -> Cc1ccc2cc(C#N)oc2c1Cl + Cl | -27.6 | -26.6 |
| Cc1ccc2cc(C#N)oc2c1 + O[N+](=O)[O-] -> Cc1cc([N+](=O)[O-])c2cc(C#N)oc2c1 + O | -29.1 | -27.6 |
| COC(=O)CCCCCC(N)=O + C -> CCCCCC(N)=O + COC(C)=O | 3.5 | -1.5 |
| COC(=O)CCCCCC(N)=O + C -> CCCCCCC(=O)OC + NC=O | 9.8 | 5.4 |
| COC(=O)CCCCCC(N)=O + O -> CO + NC(=O)CCCCCC(=O)O | 5.3 | 3.9 |
| COC(=O)CCCCCC(N)=O + ClCl -> NC(=O)CCCCCC(=O)OCCl + Cl | -27.5 | -28.5 |
| COC(=O)CCCCCC(N)=O + ClCl -> COC(=O)CCC(Cl)CCC(N)=O + Cl | -32.5 | -31.7 |
| COC(=O)CCCCCC(N)=O + O -> COC(=O)CCCCCC(=O)O + N | 1.2 | -0.2 |
| C[Si](C)(C)c1nc(N)no1 + ClCl -> C[Si](C)(CCl)c1nc(N)no1 + Cl | -24.9 | -24.6 |